Computed conformers (gas phase, atoms numbered as in the SMILES, hydrogens last, ±0.4 kJ/mol):

C=CNC(=S)NB(O)O:

conformer,shape,relative energy (kJ/mol)
1,C1-C2-N3-C4 -171°; C2-N3-C4-S5 -172°; N3-C4-N6-B7 -177°; C4-N6-B7-O8 1°; N6-B7-O8-H15 -2°,0.00
2,C1-C2-N3-C4 179°; C2-N3-C4-S5 0°; N3-C4-N6-B7 1°; C4-N6-B7-O8 180°; N6-B7-O8-H15 0°; hydrogen bond N3-H···O9 1.92 Å,8.35
3,C1-C2-N3-C4 180°; C2-N3-C4-S5 0°; N3-C4-N6-B7 0°; C4-N6-B7-O8 -179°; N6-B7-O8-H15 -179°; hydrogen bond N3-H···O9 1.93 Å,16.34

16
C=CNC(=S)NB(O)O conformer 1, 0.00 kJ/mol
C 2.301 0.760 -2.215
C 1.332 0.284 -1.433
N 0.366 1.092 -0.837
C -0.554 0.759 0.106
S -1.730 1.879 0.502
N -0.439 -0.471 0.664
B -1.300 -1.115 1.652
O -2.406 -0.563 2.179
O -0.872 -2.361 2.002
H 2.991 0.081 -2.688
H 2.413 1.818 -2.401
H 1.229 -0.779 -1.270
H 0.276 2.041 -1.163
H 0.375 -1.005 0.409
H -2.534 0.341 1.833
H -1.447 -2.759 2.658

16
C=CNC(=S)NB(O)O conformer 2, 8.35 kJ/mol
C -1.253 1.598 2.343
C -0.087 1.133 1.895
N 0.028 0.407 0.711
C 1.190 -0.070 0.220
S 2.677 0.116 0.931
N 1.083 -0.763 -0.975
B -0.038 -1.066 -1.814
O 0.092 -1.773 -2.974
O -1.289 -0.641 -1.459
H -1.288 2.153 3.265
H -2.179 1.436 1.808
H 0.851 1.281 2.408
H -0.812 0.231 0.179
H 1.998 -1.081 -1.252
H 0.979 -2.058 -3.187
H -1.950 -0.905 -2.100

16
C=CNC(=S)NB(O)O conformer 3, 16.34 kJ/mol
C -2.877 -0.627 -0.915
C -1.644 -1.130 -0.980
N -0.544 -0.505 -0.398
C 0.718 -0.987 -0.436
S 1.171 -2.400 -1.174
N 1.662 -0.205 0.203
B 1.585 1.034 0.908
O 2.768 1.508 1.395
O 0.368 1.656 1.051
H -3.693 -1.150 -1.385
H -3.094 0.299 -0.401
H -1.402 -2.052 -1.486
H -0.698 0.367 0.086
H 2.575 -0.627 0.130
H 2.722 2.327 1.885
H 0.384 2.492 1.516

C=CNC(=S)NC(=O)O:

conformer,shape,relative energy (kJ/mol)
1,C1-C2-N3-C4 180°; C2-N3-C4-S5 0°; N3-C4-N6-C7 -1°; C4-N6-C7-O8 0°; N6-C7-O9-H15 -180°; hydrogen bond N3-H···O8 1.87 Å,0.00
2,C1-C2-N3-C4 0°; C2-N3-C4-S5 0°; N3-C4-N6-C7 1°; C4-N6-C7-O8 0°; N6-C7-O9-H15 -180°; hydrogen bond N3-H···O8 1.83 Å,13.66
3,C1-C2-N3-C4 -179°; C2-N3-C4-S5 0°; N3-C4-N6-C7 0°; C4-N6-C7-O8 179°; N6-C7-O9-H15 -180°,21.55
4,C1-C2-N3-C4 -167°; C2-N3-C4-S5 -171°; N3-C4-N6-C7 -177°; C4-N6-C7-O8 -180°; N6-C7-O9-H15 -3°,27.48
5,C1-C2-N3-C4 179°; C2-N3-C4-S5 0°; N3-C4-N6-C7 0°; C4-N6-C7-O8 0°; N6-C7-O9-H15 0°; hydrogen bond N3-H···O8 1.84 Å,27.73

15
C=CNC(=S)NC(=O)O conformer 1, 0.00 kJ/mol
C 2.077 -2.012 -0.672
C 0.788 -1.857 -0.371
N 0.228 -0.605 -0.117
C -1.065 -0.408 0.182
S -2.242 -1.559 0.310
N -1.417 0.927 0.401
C -0.616 2.029 0.358
O 0.570 2.051 0.112
O -1.336 3.127 0.634
H 2.755 -1.173 -0.737
H 2.466 -2.999 -0.859
H 0.088 -2.675 -0.300
H 0.816 0.221 -0.153
H -2.390 1.061 0.621
H -0.723 3.870 0.589

15
C=CNC(=S)NC(=O)O conformer 2, 13.66 kJ/mol
C 1.052 2.781 -0.376
C 1.338 1.551 0.054
N 0.538 0.402 0.078
C -0.728 0.229 -0.330
S -1.759 1.329 -0.999
N -1.211 -1.077 -0.150
C -0.573 -2.154 0.385
O 0.562 -2.184 0.810
O -1.390 -3.219 0.383
H 1.832 3.523 -0.299
H 0.098 3.057 -0.787
H 2.317 1.337 0.458
H 0.971 -0.431 0.463
H -2.161 -1.201 -0.460
H -0.887 -3.943 0.772

15
C=CNC(=S)NC(=O)O conformer 3, 21.55 kJ/mol
C 1.163 -2.560 0.559
C 1.196 -1.528 -0.284
N 0.370 -0.413 -0.132
C 0.364 0.640 -0.968
S 1.315 0.814 -2.308
N -0.526 1.673 -0.666
C -1.448 1.889 0.328
O -2.118 2.884 0.398
O -1.537 0.877 1.221
H 0.492 -2.590 1.406
H 1.821 -3.398 0.401
H 1.853 -1.474 -1.138
H -0.262 -0.398 0.653
H -0.473 2.432 -1.326
H -2.209 1.152 1.855

15
C=CNC(=S)NC(=O)O conformer 4, 27.48 kJ/mol
C -0.855 0.877 2.741
C -0.228 0.569 1.607
N -0.818 0.714 0.347
C -0.398 0.218 -0.841
S -1.157 0.705 -2.244
N 0.632 -0.669 -0.767
C 1.371 -1.337 -1.778
O 2.241 -2.086 -1.431
O 1.054 -1.085 -3.026
H -0.332 0.799 3.679
H -1.881 1.217 2.752
H 0.803 0.247 1.613
H -1.641 1.291 0.273
H 0.930 -0.990 0.140
H 0.279 -0.469 -3.064

C=CNC(=S)NC(C)(C)C:

conformer,shape,relative energy (kJ/mol)
1,C1-C2-N3-C4 -169°; C2-N3-C4-S5 -167°; N3-C4-N6-C7 -179°; C4-N6-C7-C8 178°,0.00
2,C1-C2-N3-C4 179°; C2-N3-C4-S5 -1°; N3-C4-N6-C7 -2°; C4-N6-C7-C8 65°,1.05
3,C1-C2-N3-C4 179°; C2-N3-C4-S5 -1°; N3-C4-N6-C7 179°; C4-N6-C7-C8 -62°,1.22
4,C1-C2-N3-C4 19°; C2-N3-C4-S5 -167°; N3-C4-N6-C7 177°; C4-N6-C7-C8 -62°,3.41

C=CNC(=S)NC(F)(F)F:

conformer,shape,relative energy (kJ/mol)
1,C1-C2-N3-C4 -177°; C2-N3-C4-S5 4°; N3-C4-N6-C7 32°; C4-N6-C7-F8 -70°,0.00
2,C1-C2-N3-C4 2°; C2-N3-C4-S5 -7°; N3-C4-N6-C7 -41°; C4-N6-C7-F8 73°,14.85
3,C1-C2-N3-C4 -177°; C2-N3-C4-S5 2°; N3-C4-N6-C7 175°; C4-N6-C7-F8 -59°,17.36
4,C1-C2-N3-C4 -170°; C2-N3-C4-S5 -168°; N3-C4-N6-C7 179°; C4-N6-C7-F8 -60°,17.65
5,C1-C2-N3-C4 -175°; C2-N3-C4-S5 155°; N3-C4-N6-C7 -69°; C4-N6-C7-F8 -48°,20.25

15
C=CNC(=S)NC(F)(F)F conformer 1, 0.00 kJ/mol
C -1.549 -2.070 -1.240
C -0.379 -1.748 -0.691
N -0.055 -0.437 -0.335
C 1.137 -0.059 0.172
S 2.449 -1.031 0.388
N 1.227 1.296 0.493
C 0.150 2.075 0.945
F -0.754 2.283 -0.027
F -0.527 1.529 1.961
F 0.611 3.250 1.343
H -1.758 -3.097 -1.491
H -2.310 -1.330 -1.447
H 0.401 -2.461 -0.477
H -0.749 0.270 -0.517
H 2.108 1.529 0.923

15
C=CNC(=S)NC(F)(F)F conformer 2, 14.85 kJ/mol
C -0.605 -2.581 -1.024
C -0.891 -1.285 -1.143
N -0.541 -0.210 -0.309
C 0.201 -0.189 0.817
S 0.806 -1.467 1.655
N 0.413 1.108 1.317
C 0.691 2.213 0.494
F -0.399 2.617 -0.180
F 1.628 1.981 -0.431
F 1.104 3.217 1.254
H -0.967 -3.238 -1.800
H -0.042 -2.991 -0.206
H -1.470 -0.935 -1.985
H -0.916 0.675 -0.605
H 0.987 1.086 2.146

15
C=CNC(=S)NC(F)(F)F conformer 3, 17.36 kJ/mol
C 2.607 -1.607 0.981
C 1.351 -1.179 1.098
N 0.735 -0.364 0.148
C -0.523 0.144 0.265
S -1.512 -0.077 1.555
N -0.855 0.894 -0.851
C -2.123 1.473 -1.082
F -3.119 0.595 -1.120
F -2.059 2.053 -2.287
F -2.430 2.398 -0.191
H 3.231 -1.343 0.138
H 3.027 -2.239 1.745
H 0.710 -1.426 1.930
H 1.303 -0.065 -0.627
H -0.342 0.742 -1.703

15
C=CNC(=S)NC(F)(F)F conformer 4, 17.65 kJ/mol
C -0.309 0.162 -2.966
C 0.057 0.046 -1.689
N -0.671 -0.679 -0.746
C -0.495 -0.716 0.604
S -1.240 -1.844 1.538
N 0.355 0.267 1.068
C 0.679 0.455 2.431
F -0.366 0.724 3.206
F 1.312 -0.585 2.943
F 1.495 1.515 2.485
H -1.224 -0.277 -3.337
H 0.323 0.692 -3.658
H 0.982 0.475 -1.332
H -1.353 -1.344 -1.073
H 0.455 1.108 0.525

C=CNC(=S)NC(F)F:

conformer,shape,relative energy (kJ/mol)
1,C1-C2-N3-C4 178°; C2-N3-C4-S5 -3°; N3-C4-N6-C7 -26°; C4-N6-C7-F8 -50°,0.00
2,C1-C2-N3-C4 -176°; C2-N3-C4-S5 2°; N3-C4-N6-C7 176°; C4-N6-C7-F8 150°,1.24
3,C1-C2-N3-C4 -171°; C2-N3-C4-S5 -168°; N3-C4-N6-C7 178°; C4-N6-C7-F8 -93°,1.59
4,C1-C2-N3-C4 27°; C2-N3-C4-S5 -172°; N3-C4-N6-C7 174°; C4-N6-C7-F8 152°,5.50

15
C=CNC(=S)NC(F)F conformer 1, 0.00 kJ/mol
C -1.090 -0.176 -2.621
C -0.654 -0.857 -1.563
N -0.297 -0.236 -0.365
C 0.111 -0.893 0.741
S 0.192 -2.533 0.917
N 0.454 -0.074 1.809
C 0.903 1.252 1.715
F 1.915 1.404 0.821
F -0.089 2.073 1.263
H -1.197 0.901 -2.608
H -1.348 -0.701 -3.524
H -0.541 -1.930 -1.546
H -0.384 0.766 -0.323
H 0.790 -0.600 2.598
H 1.235 1.605 2.686

15
C=CNC(=S)NC(F)F conformer 2, 1.24 kJ/mol
C 2.863 -1.422 -0.259
C 1.531 -1.404 -0.256
N 0.791 -0.242 -0.039
C -0.564 -0.188 0.052
S -1.557 -1.505 -0.026
N -1.016 1.096 0.241
C -2.384 1.431 0.282
F -2.529 2.510 1.085
F -2.833 1.815 -0.938
H 3.452 -0.532 -0.081
H 3.385 -2.346 -0.443
H 0.922 -2.278 -0.424
H 1.314 0.603 0.124
H -0.397 1.867 0.046
H -2.978 0.597 0.636

15
C=CNC(=S)NC(F)F conformer 3, 1.59 kJ/mol
C 1.744 1.807 1.621
C 0.905 1.194 0.785
N 0.025 0.188 1.183
C -0.746 -0.605 0.394
S -1.944 -1.543 1.042
N -0.450 -0.539 -0.941
C -1.127 -1.319 -1.903
F -0.472 -2.481 -2.142
F -1.119 -0.641 -3.073
H 1.816 1.528 2.663
H 2.363 2.612 1.263
H 0.832 1.495 -0.250
H -0.154 0.067 2.166
H 0.465 -0.226 -1.223
H -2.140 -1.536 -1.585

15
C=CNC(=S)NC(F)F conformer 4, 5.50 kJ/mol
C -1.853 0.095 -1.247
C -0.921 1.035 -1.425
N 0.070 1.449 -0.528
C 0.692 0.773 0.481
S 1.694 1.572 1.530
N 0.433 -0.562 0.525
C 1.090 -1.435 1.417
F 0.256 -2.467 1.680
F 2.191 -1.982 0.847
H -1.982 -0.451 -0.325
H -2.539 -0.106 -2.054
H -0.892 1.594 -2.350
H 0.392 2.399 -0.602
H -0.006 -0.994 -0.275
H 1.375 -0.921 2.327

C=CNC(=S)NCF:

conformer,shape,relative energy (kJ/mol)
1,C1-C2-N3-C4 -172°; C2-N3-C4-S5 5°; N3-C4-N6-C7 18°; C4-N6-C7-F8 -77°,0.00
2,C1-C2-N3-C4 -170°; C2-N3-C4-S5 -169°; N3-C4-N6-C7 174°; C4-N6-C7-F8 -84°,6.51
3,C1-C2-N3-C4 -26°; C2-N3-C4-S5 171°; N3-C4-N6-C7 -171°; C4-N6-C7-F8 83°,10.76
4,C1-C2-N3-C4 -177°; C2-N3-C4-S5 153°; N3-C4-N6-C7 -32°; C4-N6-C7-F8 111°,13.66
5,C1-C2-N3-C4 170°; C2-N3-C4-S5 167°; N3-C4-N6-C7 -177°; C4-N6-C7-F8 -167°,13.92

15
C=CNC(=S)NCF conformer 1, 0.00 kJ/mol
C 1.901 -1.952 -0.725
C 0.795 -1.303 -1.086
N 0.146 -0.392 -0.251
C -1.059 0.170 -0.523
S -2.026 -0.202 -1.812
N -1.439 1.115 0.397
C -0.568 1.748 1.303
F -0.251 0.911 2.380
H 2.353 -1.819 0.249
H 2.369 -2.634 -1.414
H 0.318 -1.424 -2.046
H 0.514 -0.283 0.682
H -2.386 1.433 0.304
H -1.050 2.631 1.709
H 0.382 2.000 0.836

15
C=CNC(=S)NCF conformer 2, 6.51 kJ/mol
C -1.076 1.931 -2.009
C -0.542 1.280 -0.974
N 0.340 0.210 -1.109
C 0.790 -0.632 -0.139
S 2.044 -1.667 -0.438
N 0.142 -0.523 1.063
C 0.402 -1.405 2.143
F -0.331 -2.574 2.022
H -0.882 1.633 -3.030
H -1.709 2.785 -1.836
H -0.736 1.601 0.039
H 0.784 0.065 -2.001
H -0.773 -0.106 1.054
H 1.454 -1.666 2.144
H 0.093 -0.933 3.072

15
C=CNC(=S)NCF conformer 3, 10.76 kJ/mol
C -0.157 2.226 0.357
C 1.028 1.624 0.505
N 1.460 0.413 -0.040
C 0.758 -0.687 -0.448
S 1.524 -1.901 -1.270
N -0.565 -0.687 -0.119
C -1.388 -1.827 -0.292
F -1.258 -2.706 0.771
H -0.321 3.164 0.861
H -0.944 1.845 -0.275
H 1.798 2.101 1.094
H 2.449 0.305 -0.189
H -0.862 -0.006 0.561
H -2.429 -1.515 -0.319
H -1.092 -2.348 -1.196

15
C=CNC(=S)NCF conformer 4, 13.66 kJ/mol
C -0.822 1.919 -1.491
C -0.638 0.828 -0.748
N 0.307 -0.155 -1.068
C 0.542 -1.324 -0.417
S 1.154 -2.645 -1.204
N 0.257 -1.367 0.924
C 0.363 -0.282 1.833
F -0.887 0.145 2.268
H -0.227 2.121 -2.371
H -1.590 2.624 -1.222
H -1.233 0.629 0.129
H 0.647 -0.170 -2.017
H 0.372 -2.293 1.300
H 0.852 0.566 1.362
H 0.903 -0.597 2.721